Enthalpies of isomers, computed (gas phase, 298.15 K)

C8H8N4 (±0.5 kcal/mol):

isomer	relative enthalpy (kcal/mol)
NCc1cnc2cncnc2c1	0.0
c1nc2c(c3nn[nH]c13)CCC2	15.5
C=Cc1cc(CN)nc(C#N)n1	18.2
Nc1ccc(-n2ccnn2)cc1	18.3
NCc1nnc2ccccc2n1	18.7
CNc1nncc2cnccc12	18.9
NCc1cccc2ncnnc12	21.1
Cc1ncc(C)c2nnncc12	33.6

C11H14 (±0.5 kcal/mol):

isomer	relative enthalpy (kcal/mol)
c1ccc(C2CCCC2)cc1 (phenylcyclopentane)	0.0
Cc1ccc(C2CCC2)cc1 ((4-methylphenyl)cyclobutane)	16.0
c1ccc(CC2CCC2)cc1 (benzylcyclobutane)	17.9
C#C[C@H]1CC[C@H](C#CC)CC1	70.5
C#CC[C@@H]1CC[C@@H](C#CC)C1	75.9
CC#C/C(=C\C1CC1)C1CC1	87.2

C15H22BN3O4 (±1 kcal/mol):

isomer	relative enthalpy (kcal/mol)
CC(=O)[C@@H]1C[C@@H](NCc2ccncn2)[C@@H]2C[C@@H](B(O)O)CO[C@H]21	0.0
C=CCCO[C@@H]1Cc2n[nH]nc2[C@H]2OCC[C@]21B(OC)OC=C	75.0

C4H5BrO2 (±0.17 kcal/mol):

isomer	relative enthalpy (kcal/mol)
O=C(O)[C@@H]1C[C@H]1Br	0.0
O=C(O)[C@@H]1C[C@@H]1Br	2.6

C5H9NOS (±0.18 kcal/mol):

isomer	relative enthalpy (kcal/mol)
C1C[C@@H]2NCS[C@@H]2O1	0.0
C1C[C@@H]2NCS[C@H]2O1	16.4

C9H11NS (±0.5 kcal/mol):

isomer	relative enthalpy (kcal/mol)
CSc1cccc(C2CC2)n1	0.0
CSc1ccnc(C2CC2)c1	2.4
CSc1ccc(C2CC2)cn1	3.9
CSc1ccc(C2CC2)nc1	4.4

C13H18N6O4S (±0.3 kcal/mol):

isomer	relative enthalpy (kcal/mol)
O=S(=O)(N[C@@H]1OCC[C@H]2NCCCC[C@H]12)c1nnnc2ncoc12	0.0
O=S(=O)(N[C@@H]1OCC[C@@H]2NCCCC[C@H]21)c1nnnc2ncoc12	1.2
O=S(=O)(N[C@@H]1OCC[C@@H]2NCCCC[C@@H]21)c1nnnc2ncoc12	3.0
O=S(=O)(N[C@@H]1OCC[C@H]2NCCCC[C@@H]12)c1nnnc2ncoc12	3.1

C12H8F3N5O3S (±0.3 kcal/mol):

isomer	relative enthalpy (kcal/mol)
NS(=O)(=O)c1ncc2oc(C(F)(F)F)nc2c1/N=C/c1ccc[nH]1	0.0
NS(=O)(=O)c1ncc2oc(C(F)(F)F)nc2c1/N=C\c1ccc[nH]1	3.0